Enthalpies of homolysis, calculated (gas phase, 298.15 K, ±0.5 kcal/mol):

NCC=CC(F)(F)F:

bond: radicals formed | enthalpy of homolysis (kcal/mol)
- C-N: amino radical, [NH2] + [CH2]C=CC(F)(F)F | 72.0
- C-C: [CH2]N + [CH]=CC(F)(F)F | 96.3
- C-C: [CH]=CCN + F[C](F)F | 110.5
- C-F: NCC=C[C](F)F + fluorine atom, [F] | 117.0
- N-H: [NH]CC=CC(F)(F)F + hydrogen atom, [H] | 100.3
- C-H: N[CH]C=CC(F)(F)F + hydrogen atom, [H] | 78.0
- C-H: NC[C]=CC(F)(F)F + hydrogen atom, [H] | 109.7
- C-H: NCC=[C]C(F)(F)F + hydrogen atom, [H] | 113.8

NCC=CC(N)=O:

- C-N: amino radical, [NH2] + [CH2]C=CC(N)=O | 69.6
- C-C: [CH2]N + [CH]=CC(N)=O | 94.5
- C-C: [CH]=CCN + N[C]=O | 100.2
- C-N: NCC=C[C]=O + amino radical, [NH2] | 97.9
- N-H: [NH]CC=CC(N)=O + hydrogen atom, [H] | 100.0
- C-H: N[CH]C=CC(N)=O + hydrogen atom, [H] | 74.5
- C-H: NC[C]=CC(N)=O + hydrogen atom, [H] | 107.8
- C-H: NCC=[C]C(N)=O + hydrogen atom, [H] | 110.1
- N-H: [NH]C(=O)C=CCN + hydrogen atom, [H] | 111.3

NCC=CCC(F)(F)F:

- C-N: amino radical, [NH2] + [CH2]C=CCC(F)(F)F | 71.2
- C-C: [CH2]N + [CH]=CCC(F)(F)F | 94.5
- C-C: [CH]=CCN + [CH2]C(F)(F)F | 104.2
- C-C: [CH2]C=CCN + F[C](F)F | 86.7
- C-F: NCC=CC[C](F)F + fluorine atom, [F] | 128.0
- N-H: [NH]CC=CCC(F)(F)F + hydrogen atom, [H] | 100.3
- C-H: N[CH]C=CCC(F)(F)F + hydrogen atom, [H] | 77.2
- C-H: NC[C]=CCC(F)(F)F + hydrogen atom, [H] | 108.6
- C-H: NCC=[C]CC(F)(F)F + hydrogen atom, [H] | 110.1
- C-H: NCC=C[CH]C(F)(F)F + hydrogen atom, [H] | 89.1